Geometry (computed, isolated molecules, Å, at the energy minimum)

**O=C(NC1(C(=O)NC(F)(F)F)CCCC1)n1ccnc1, C11H13F3N4O2**

Rotational constants (GHz): 0.452, 0.242, 0.180

33
O=C(NC1(C(=O)NC(F)(F)F)CCCC1)n1ccnc1 C11H13F3N4O2
F -0.5091 -3.7171 2.9484
C 1.8968 0.7476 1.2627
H -1.2105 -1.7925 0.7236
H 2.1117 2.8364 1.8343
H 1.1217 0.2264 -1.0161
C 0.0097 0.9384 -3.1538
F -1.7357 -4.0024 1.2001
O 1.6160 -1.8721 2.1500
C -0.4099 0.8412 1.8152
H 0.8555 1.4463 -2.7288
H -0.1996 2.9368 2.3626
C -0.4830 0.9113 -4.4208
H -1.4448 0.6205 1.5713
C -1.8631 -0.2359 -3.2613
H -0.5720 2.6771 0.6729
N -0.8846 0.1942 -2.3951
H -2.6797 -0.8427 -2.9138
O -1.8730 -0.5465 -0.4820
C 1.5082 2.2303 1.1625
N -1.6499 0.1710 -4.4794
N 0.3253 0.0636 -0.4251
H 1.6791 2.6112 0.1562
F 0.3938 -4.3195 1.1022
N -0.4412 -2.2038 1.2447
H 2.2388 0.4906 2.2623
C 0.5927 -0.0060 1.0177
H -0.2519 0.6075 2.8692
H -0.0758 1.3852 -5.2959
C -0.5560 -3.5526 1.6302
C -0.8662 -0.1263 -1.0251
C 0.6697 -1.4521 1.5257
C 0.0016 2.2885 1.5130
H 2.6855 0.4455 0.5725

**COC/C=C\Cc1ccc(Cl)cc1, C11H13ClO**

Rotational constants (GHz): 1.281, 0.309, 0.261

26
COC/C=C\Cc1ccc(Cl)cc1 C11H13ClO
C 0.1283 0.1032 -2.0305
H 0.4682 4.5352 0.4395
C -0.5387 -3.5901 0.9132
H -0.0265 3.3628 -1.5423
C 0.7519 -1.7713 1.8428
H -1.6267 -3.1356 -0.8724
H 0.6787 0.0774 0.7651
C 0.5895 1.3514 -1.9166
C 0.3266 -0.9464 0.8102
C -0.5396 -1.4236 -0.1756
O 0.9257 2.5434 0.0908
H -1.6501 0.2712 -0.8438
H -0.8666 -4.6179 0.9600
H 1.4645 1.6328 -2.4893
H -1.6444 -1.0742 -1.9648
C -1.0184 -0.5040 -1.2771
H 1.4192 -1.4028 2.6079
H -0.4915 3.3593 1.3651
C 0.0435 2.4058 -1.0117
C 0.5017 3.5717 0.9570
H -0.9592 2.1554 -0.6514
H 1.2189 3.6271 1.7705
H 0.6552 -0.5724 -2.6950
Cl 0.8372 -4.1204 3.1756
C 0.3124 -3.0888 1.8855
C -0.9596 -2.7491 -0.1127